## Computed conformers (gas phase, atoms numbered as in the SMILES, hydrogens last, ±0.4 kJ/mol)

### N#Cc1nc(C=O)co1

conformer: shape; energy above the lowest (kJ/mol)
1: N4-C5-C6-O7 -180°; 0.0
2: N4-C5-C6-O7 0°; 10.4

### C=C[C@@H](Cl)N/C=C\C=O

conformer: shape | energy above the lowest (kJ/mol)
1: C1-C2-C3-Cl4 -133°; C2-C3-N5-C6 157°; C3-N5-C6-C7 170°; C6-C7-C8-O9 1°; hydrogen bond N5-H···O9 1.91 Å | 0.0
2: C1-C2-C3-Cl4 0°; C2-C3-N5-C6 159°; C3-N5-C6-C7 168°; C6-C7-C8-O9 2°; hydrogen bond N5-H···O9 1.93 Å | 3.5
3: C1-C2-C3-Cl4 1°; C2-C3-N5-C6 -49°; C3-N5-C6-C7 -168°; C6-C7-C8-O9 -1°; hydrogen bond N5-H···O9 1.91 Å | 4.0
4: C1-C2-C3-Cl4 117°; C2-C3-N5-C6 -51°; C3-N5-C6-C7 -171°; C6-C7-C8-O9 -1°; hydrogen bond N5-H···O9 1.89 Å | 8.8

### O=[N+]([O-])CNc1cccc(S)c1

1: O1-N2-C4-N5 28°; N2-C4-N5-C6 66°; C4-N5-C6-C7 10°; C9-C10-S11-H19 -1° | 0.0
2: O1-N2-C4-N5 32°; N2-C4-N5-C6 65°; C4-N5-C6-C7 -171°; C9-C10-S11-H19 168° | 0.2
3: O1-N2-C4-N5 -155°; N2-C4-N5-C6 66°; C4-N5-C6-C7 -170°; C9-C10-S11-H19 3° | 0.5
4: O1-N2-C4-N5 -154°; N2-C4-N5-C6 66°; C4-N5-C6-C7 10°; C9-C10-S11-H19 -178° | 0.6

### C=C(C)CC(=O)O[C@@H](C)COC

1: C1-C2-C4-C5 124°; C2-C4-C5-O6 110°; C4-C5-O7-C8 174°; C5-O7-C8-C9 142°; O7-C8-C10-O11 60° | 0.0
2: C1-C2-C4-C5 114°; C2-C4-C5-O6 -8°; C4-C5-O7-C8 170°; C5-O7-C8-C9 143°; O7-C8-C10-O11 58° | 2.4
3: C1-C2-C4-C5 -108°; C2-C4-C5-O6 -80°; C4-C5-O7-C8 -175°; C5-O7-C8-C9 82°; O7-C8-C10-O11 176° | 2.8
4: C1-C2-C4-C5 106°; C2-C4-C5-O6 80°; C4-C5-O7-C8 175°; C5-O7-C8-C9 158°; O7-C8-C10-O11 -67° | 3.1
5: C1-C2-C4-C5 113°; C2-C4-C5-O6 -5°; C4-C5-O7-C8 179°; C5-O7-C8-C9 83°; O7-C8-C10-O11 177° | 3.1

### CC(C)/C=C\[C@@H](O)C1CC1

1: C1-C2-C4-C5 -125°; C4-C5-C6-O7 137°; C5-C6-O7-H21 167°; C5-C6-C8-C9 162° | 0.0
2: C1-C2-C4-C5 115°; C4-C5-C6-O7 120°; C5-C6-O7-H21 -46°; C5-C6-C8-C9 -151° | 1.7
3: C1-C2-C4-C5 -109°; C4-C5-C6-O7 140°; C5-C6-O7-H21 78°; C5-C6-C8-C9 34° | 3.3
4: C1-C2-C4-C5 -104°; C4-C5-C6-O7 72°; C5-C6-O7-H21 169°; C5-C6-C8-C9 89° | 3.6
5: C1-C2-C4-C5 -135°; C4-C5-C6-O7 -38°; C5-C6-O7-H21 171°; C5-C6-C8-C9 87° | 7.4

### CO/C(O)=C/C(=O)CBr

1: C1-O2-C3-O4 0°; O2-C3-O4-H13 180°; C3-C5-C6-O7 -1°; C5-C6-C8-Br9 -87°; hydrogen bond O4-H···O7 1.42 Å | 0.0
2: C1-O2-C3-O4 -180°; O2-C3-O4-H13 180°; C3-C5-C6-O7 0°; C5-C6-C8-Br9 7°; hydrogen bond O4-H···O7 1.55 Å | 2.5